Calculated conformers of CO[C@H]1CO[C@](C#N)(N(c2nnco2)C(C)(C)C)[C@@H]1NC(C)=O (isolated molecules, atoms numbered as in the SMILES, hydrogens last, ±0.1 kcal/mol):

conformer	shape	relative energy (kcal/mol)
1	C1-O2-C3-C4 168°; O5-C6-N9-C10 -25°; C6-N9-C10-N11 -63°; C6-N9-C15-C16 148°; C6-C19-N20-C21 140°; hydrogen bond N20-H···N11 2.01 Å	0.00
2	C1-O2-C3-C4 170°; O5-C6-N9-C10 -29°; C6-N9-C10-N11 -61°; C6-N9-C15-C16 148°; C6-C19-N20-C21 133°; hydrogen bond N20-H···N11 2.01 Å	0.08
3	C1-O2-C3-C4 177°; O5-C6-N9-C10 -165°; C6-N9-C10-N11 -31°; C6-N9-C15-C16 -89°; C6-C19-N20-C21 165°	3.38
4	C1-O2-C3-C4 180°; O5-C6-N9-C10 -173°; C6-N9-C10-N11 117°; C6-N9-C15-C16 164°; C6-C19-N20-C21 120°; hydrogen bond N20-H···N11 2.23 Å	4.06